**Bond lengths and angles of NC(=O)CCB(O)O (calculated, isolated molecules, atoms numbered as in the SMILES, hydrogens last)**

bond	length (Å)
N1-C2	1.351
C2=O3	1.226
C2-C4	1.510
C4-C5	1.537
C5-B6	1.587
B6-O7	1.368
B6-O8	1.352

angle	value (degrees)
N1-C2-O3	120.8
N1-C2-C4	116.2
O3-C2-C4	123.0
C2-C4-C5	113.0
C4-C5-B6	117.1
C5-B6-O7	116.4
C5-B6-O8	124.7
O7-B6-O8	118.9